# Conformers (computed, isolated molecules, atoms numbered as in the SMILES, hydrogens last, ±0.1 kcal/mol)

## N#CC/C=C\OC[C@@H]1CO1

| conformer | shape | relative energy (kcal/mol) |
| --- | --- | --- |
| 1 | C2-C3-C4-C5 124°; C4-C5-O6-C7 -174°; C5-O6-C7-C8 -74°; O6-C7-C8-C9 152° | 0.00 |
| 2 | C2-C3-C4-C5 -124°; C4-C5-O6-C7 178°; C5-O6-C7-C8 -67°; O6-C7-C8-C9 156° | 0.02 |
| 3 | C2-C3-C4-C5 -123°; C4-C5-O6-C7 178°; C5-O6-C7-C8 83°; O6-C7-C8-C9 18° | 0.24 |
| 4 | C2-C3-C4-C5 122°; C4-C5-O6-C7 -156°; C5-O6-C7-C8 75°; O6-C7-C8-C9 -100° | 0.91 |
| 5 | C2-C3-C4-C5 124°; C4-C5-O6-C7 -169°; C5-O6-C7-C8 -175°; O6-C7-C8-C9 153° | 1.06 |

## CC(C)c1cc(/N=N/c2csnn2)cc(C(C)(C)C)c1

| conformer | shape | relative energy (kcal/mol) |
| --- | --- | --- |
| 1 | C1-C2-C4-C5 60°; C5-C6-N7-N8 -2°; N7-N8-C9-C10 -2°; C14-C15-C16-C17 178° | 0.00 |
| 2 | C1-C2-C4-C5 62°; C5-C6-N7-N8 -179°; N7-N8-C9-C10 1°; C14-C15-C16-C17 60° | 0.06 |
| 3 | C1-C2-C4-C5 119°; C5-C6-N7-N8 -175°; N7-N8-C9-C10 5°; C14-C15-C16-C17 -179° | 0.10 |
| 4 | C1-C2-C4-C5 119°; C5-C6-N7-N8 5°; N7-N8-C9-C10 -174°; C14-C15-C16-C17 180° | 1.84 |
| 5 | C1-C2-C4-C5 116°; C5-C6-N7-N8 -179°; N7-N8-C9-C10 -178°; C14-C15-C16-C17 -1° | 1.88 |

## CS[C@@H](O)/C=C\P(C)C

| conformer | shape | relative energy (kcal/mol) |
| --- | --- | --- |
| 1 | C1-S2-C3-O4 61°; S2-C3-O4-H14 66°; S2-C3-C5-C6 -82°; C5-C6-P7-C8 -147° | 0.00 |
| 2 | C1-S2-C3-O4 -67°; S2-C3-O4-H14 -51°; S2-C3-C5-C6 85°; C5-C6-P7-C8 -104° | 1.06 |

## C#CCC(=O)CC=C

| conformer | shape | relative energy (kcal/mol) |
| --- | --- | --- |
| 1 | C2-C3-C4-O5 135°; C3-C4-C6-C7 -64°; C4-C6-C7-C8 112° | 0.00 |
| 2 | C2-C3-C4-O5 -137°; C3-C4-C6-C7 49°; C4-C6-C7-C8 110° | 0.12 |
| 3 | C2-C3-C4-O5 -145°; C3-C4-C6-C7 167°; C4-C6-C7-C8 -128° | 0.18 |
| 4 | C2-C3-C4-O5 121°; C3-C4-C6-C7 165°; C4-C6-C7-C8 -131° | 0.55 |
| 5 | C2-C3-C4-O5 129°; C3-C4-C6-C7 124°; C4-C6-C7-C8 -125° | 0.88 |